**Acidities (calculated, isolated molecules, 298.15 K, machine-learned potential, ±2 kJ/mol)**

C[Si](C)(C)c1ccc2[nH]nnc2c1Cl:

ion formed	atom	deprotonation enthalpy (kJ/mol)
C[Si](C)(C)c1ccc2[n-]nnc2c1Cl	N	1374.6

N#CC(O)C(O)CB(O)O:

ion formed	atom	deprotonation enthalpy (kJ/mol)
N#CC(O)C([O-])CB(O)O	O	1389.0
N#CC(O)C(O)CB([O-])O	O	1393.6
N#CC([O-])C(O)CB(O)O	O	1410.9
N#C[C-](O)C(O)CB(O)O	C	1512.5

O=C(O)C(=O)CCC(=O)C(=O)O:

ion formed	atom	deprotonation enthalpy (kJ/mol)
O=C([O-])C(=O)CCC(=O)C(=O)O	O	1325.1
O=C(O)C(=O)[CH-]CC(=O)C(=O)O	C	1384.5

Oc1cc(C2CC2)n[nH]1:

ion formed	atom	deprotonation enthalpy (kJ/mol)
[O-]c1cc(C2CC2)n[nH]1	O	1419.2
Oc1cc(C2CC2)n[n-]1	N	1456.0

O=C1C=CC(=O)C(S)=C1:

ion formed	atom	deprotonation enthalpy (kJ/mol)
O=C1C=CC(=O)C([S-])=C1	S	1366.1

COC(=O)CC(N)C=O:

ion formed	atom	deprotonation enthalpy (kJ/mol)
COC(=O)[CH-]C(N)C=O	C	1497.6
COC(=O)C[C-](N)C=O	C	1499.5
COC(=O)CC([NH-])C=O	N	1575.2